Heats of reaction, calculated (gas phase, 298.15 K, ±0.6 kcal/mol)

reaction	heat of reaction (kcal/mol)	ΔG (kcal/mol)
C=CSC(C=C)CCl + chlorine, ClCl ⇌ C=CSC(C=C)C(Cl)Cl + hydrogen chloride, Cl	-25.7	-25.4
C=CSC(C=C)COC + chlorine, ClCl ⇌ C=CSC(Cl)(C=C)COC + hydrogen chloride, Cl	-28.5	-28.0
C=CSC(C=C)P(C)C + methane, C ⇌ ethylene, C=C + C=CSC(C)P(C)C	5.8	5.2
C=CSC(C=C)S(C)=O + chlorine, ClCl ⇌ C=CSC(Cl)(C=C)S(C)=O + hydrogen chloride, Cl	-27.1	-26.4
C=CSC(C=C)SC + hydrogen chloride, Cl ⇌ C=CC(SC)SC(C)Cl	-16.7	-5.9
C=CSC(N)C=C + 1,3-butadiene, C=CC=C ⇌ C=CC(N)SC1CC=CCC1	-38.5	-23.4